Computed geometry and vibrations of CC(=O)O[C@@H](O)/C=C/C(=O)[N+](=O)[O-], C6H7NO6 (gas phase, Å, at the energy minimum):

Harmonic vibrations (cm^-1): 3, 24, 55, 68, 73, 116, 138, 143, 208, 253, 275, 351, 388, 427, 478, 520, 540, 545, 601, 648, 691, 754, 804, 863, 885, 938, 980, 998, 1020, 1043, 1076, 1079, 1194, 1239, 1286, 1310, 1318, 1358, 1389, 1419, 1471, 1480, 1487, 1627, 1701, 1789, 1858, 3044, 3069, 3145, 3186, 3191, 3265, 3788
Zero-point energy: 88.1 kcal/mol
Entropy at 298.15 K (vibrations below 60 cm^-1 counted as 60): 491.7 J/(mol K)
Rotational constants (GHz): 2.387, 0.286, 0.266

20
C6H7NO6
O -0.2712 1.2419 -0.8659
C -0.1165 -0.2210 0.9444
O -1.8771 1.1596 -2.4307
C -0.9220 1.7181 -1.9480
H -0.0380 0.6159 1.6265
O 2.2683 -3.0961 3.8712
H -1.8995 0.2416 -0.1379
H 0.7244 2.7790 -2.7525
C 1.0854 -1.5314 2.5562
H -0.2708 3.7206 -1.6534
C -0.8445 0.0310 -0.3322
N 1.7267 -2.9342 2.8006
C -0.3010 2.9816 -2.4505
H 0.3603 -2.2563 0.6035
H -1.3100 -0.8835 -1.9216
O -0.6960 -1.0337 -1.1943
C 0.4085 -1.4062 1.2615
O 1.2116 -0.7307 3.4208
H -0.8719 3.3542 -3.2927
O 1.6331 -3.7502 1.8948